Proton affinity by substituent (computed, gas phase, 298.15 K, machine-learned potential, ±0.5 kcal/mol):

substituent,molecule,product,proton affinity (kcal/mol)
amino,Nc1nccc(OC(F)(F)F)n1,Nc1nccc(OC(F)(F)F)[nH+]1,209.6
dimethylamino,CN(C)c1nccc(OC(F)(F)F)n1,CN(C)c1nccc(OC(F)(F)F)[nH+]1,216.7
H,FC(F)(F)Oc1ccncn1,FC(F)(F)Oc1ccnc[nH+]1,203.4
tert-butyl,CC(C)(C)c1nccc(OC(F)(F)F)n1,CC(C)(C)c1nccc(OC(F)(F)F)[nH+]1,212.8
isopropenyl,C=C(C)c1nccc(OC(F)(F)F)n1,C=C(C)c1nccc(OC(F)(F)F)[nH+]1,211.0
benzyl,FC(F)(F)Oc1ccnc(Cc2ccccc2)n1,FC(F)(F)Oc1ccnc(Cc2ccccc2)[nH+]1,214.8